A distorted molecule: calculated positions (Å) and forces (eV/Å, ±0.009); atoms in the order of the SMILES, hydrogens last

CC#C/C=C/C(=O)Cc1ccccc1

Energy above the relaxed shape: 6.961 eV

atom x y z Fx Fy Fz
C1 0.584 4.985 -2.042 1.047 0.508 -0.066
C2 0.903 3.587 -2.062 0.824 -7.371 0.356
C3 1.056 2.298 -2.027 -0.386 6.160 1.207
C4 1.447 0.937 -1.727 1.735 5.773 -12.280
C5 1.190 0.261 -0.756 -1.423 -4.363 7.674
C6 1.521 -1.080 -0.563 3.692 -5.759 -7.644
O7 1.993 -1.720 -1.745 -2.302 2.459 6.331
C8 1.398 -1.848 0.702 4.568 -2.198 1.012
C9 0.071 -1.934 1.162 -7.049 1.832 1.638
C10 -1.008 -2.586 0.156 0.376 4.654 8.806
C11 -2.317 -2.592 0.638 0.449 1.204 0.778
C12 -2.851 -1.836 1.789 13.984 0.769 -3.136
C13 -1.918 -1.162 2.664 4.102 -2.921 -5.718
C14 -0.392 -1.097 2.418 -7.008 -6.298 -7.841
H15 1.471 5.565 -1.775 0.020 -0.117 0.165
H16 0.353 5.319 -3.032 -0.638 0.292 -0.486
H17 -0.170 5.199 -1.312 -0.583 0.183 0.104
H18 1.820 0.511 -2.754 -0.261 0.077 2.409
H19 0.830 0.673 0.105 -1.349 1.549 2.123
H20 2.061 -1.436 1.504 -0.497 0.435 -0.623
H21 1.882 -2.942 0.715 -0.993 2.164 -1.101
H22 -0.638 -3.131 -0.570 1.479 -2.506 -3.695
H23 -2.960 -3.208 0.069 -1.082 -0.335 -0.384
H24 -3.702 -1.956 2.063 -10.339 -1.130 2.967
H25 -2.243 -0.612 3.399 -1.900 2.614 4.059
H26 0.291 -0.718 2.993 3.531 2.322 3.341